# Conformers (computed, isolated molecules, atoms numbered as in the SMILES, hydrogens last, ±0.1 kcal/mol)

## COC(=O)[C@@H]1NCO[C@@H]2[C@H](CO)CN[C@@H](C(C)(C)C)[C@H]21

{"conformer": "1", "shape": "C1-O2-C3-O4 0°; O2-C3-C5-N6 62°; C9-C10-C11-O12 66°; C10-C11-O12-H32 -39°; N14-C15-C16-C17 -172°; hydrogen bond O12-H···O8 1.96 Å", "energy_above_the_lowest_kcal_per_mol": 0.00}
{"conformer": "2", "shape": "C1-O2-C3-O4 0°; O2-C3-C5-N6 173°; C9-C10-C11-O12 77°; C10-C11-O12-H32 -50°; N14-C15-C16-C17 -142°; hydrogen bond O12-H···O8 1.95 Å", "energy_above_the_lowest_kcal_per_mol": 0.86}
{"conformer": "3", "shape": "C1-O2-C3-O4 1°; O2-C3-C5-N6 170°; C9-C10-C11-O12 67°; C10-C11-O12-H32 -46°; N14-C15-C16-C17 -44°; hydrogen bond O12-H···O8 1.96 Å", "energy_above_the_lowest_kcal_per_mol": 1.64}
{"conformer": "4", "shape": "C1-O2-C3-O4 0°; O2-C3-C5-N6 -33°; C9-C10-C11-O12 76°; C10-C11-O12-H32 -50°; N14-C15-C16-C17 -142°; hydrogen bond O12-H···O8 1.95 Å", "energy_above_the_lowest_kcal_per_mol": 1.66}
{"conformer": "5", "shape": "C1-O2-C3-O4 -1°; O2-C3-C5-N6 172°; C9-C10-C11-O12 -177°; C10-C11-O12-H32 -167°; N14-C15-C16-C17 -27°", "energy_above_the_lowest_kcal_per_mol": 2.92}

## C=C[C@@H](OC(=O)CB(O)O)C1CCC1

{"conformer": "1", "shape": "C1-C2-C3-O4 127°; C2-C3-O4-C5 -136°; C3-O4-C5-O6 0°; O4-C5-C7-B8 151°; C5-C7-B8-O9 18°; hydrogen bond O9-H···O6 1.90 Å", "energy_above_the_lowest_kcal_per_mol": 0.00}
{"conformer": "2", "shape": "C1-C2-C3-O4 128°; C2-C3-O4-C5 -141°; C3-O4-C5-O6 1°; O4-C5-C7-B8 139°; C5-C7-B8-O9 25°; hydrogen bond O9-H···O6 1.94 Å", "energy_above_the_lowest_kcal_per_mol": 0.00}
{"conformer": "3", "shape": "C1-C2-C3-O4 128°; C2-C3-O4-C5 -153°; C3-O4-C5-O6 1°; O4-C5-C7-B8 145°; C5-C7-B8-O9 -160°; hydrogen bond O10-H···O6 1.92 Å", "energy_above_the_lowest_kcal_per_mol": 1.36}
{"conformer": "4", "shape": "C1-C2-C3-O4 116°; C2-C3-O4-C5 -90°; C3-O4-C5-O6 -1°; O4-C5-C7-B8 134°; C5-C7-B8-O9 27°; hydrogen bond O9-H···O6 1.96 Å", "energy_above_the_lowest_kcal_per_mol": 2.90}
{"conformer": "5", "shape": "C1-C2-C3-O4 121°; C2-C3-O4-C5 -88°; C3-O4-C5-O6 1°; O4-C5-C7-B8 84°; C5-C7-B8-O9 -5°", "energy_above_the_lowest_kcal_per_mol": 6.46}

## CO[C@@H]1C(=O)OC[C@@H]1S(C)(=O)=O

{"conformer": "1", "shape": "C1-O2-C3-C4 -163°; C7-C8-S9-C10 -71°", "energy_above_the_lowest_kcal_per_mol": 0.00}
{"conformer": "2", "shape": "C1-O2-C3-C4 -80°; C7-C8-S9-C10 -74°", "energy_above_the_lowest_kcal_per_mol": 0.95}
{"conformer": "3", "shape": "C1-O2-C3-C4 -71°; C7-C8-S9-C10 -159°", "energy_above_the_lowest_kcal_per_mol": 1.89}
{"conformer": "4", "shape": "C1-O2-C3-C4 -81°; C7-C8-S9-C10 83°", "energy_above_the_lowest_kcal_per_mol": 2.49}
{"conformer": "5", "shape": "C1-O2-C3-C4 40°; C7-C8-S9-C10 70°", "energy_above_the_lowest_kcal_per_mol": 5.39}

## CO[C@@H]1C(=O)OC[C@H]1S(C)(=O)=O

{"conformer": "1", "shape": "C1-O2-C3-C4 -78°; C7-C8-S9-C10 -171°", "energy_above_the_lowest_kcal_per_mol": 0.00}
{"conformer": "2", "shape": "C1-O2-C3-C4 -75°; C7-C8-S9-C10 59°", "energy_above_the_lowest_kcal_per_mol": 1.87}
{"conformer": "3", "shape": "C1-O2-C3-C4 53°; C7-C8-S9-C10 -177°", "energy_above_the_lowest_kcal_per_mol": 2.02}
{"conformer": "4", "shape": "C1-O2-C3-C4 -72°; C7-C8-S9-C10 -173°", "energy_above_the_lowest_kcal_per_mol": 2.68}

## Cc1ccc(C)c(NC(=O)Nc2ccnnn2)c1

{"conformer": "1", "shape": "C5-C7-N8-C9 -180°; C7-N8-C9-O10 -1°; N8-C9-N11-C12 -1°; C9-N11-C12-C13 -179°; hydrogen bond N8-H···N17 1.88 Å", "energy_above_the_lowest_kcal_per_mol": 0.00}
{"conformer": "2", "shape": "C5-C7-N8-C9 -171°; C7-N8-C9-O10 -1°; N8-C9-N11-C12 0°; C9-N11-C12-C13 -180°; hydrogen bond N8-H···N17 1.88 Å", "energy_above_the_lowest_kcal_per_mol": 0.10}
{"conformer": "3", "shape": "C5-C7-N8-C9 -118°; C7-N8-C9-O10 175°; N8-C9-N11-C12 -177°; C9-N11-C12-C13 1°", "energy_above_the_lowest_kcal_per_mol": 1.77}
{"conformer": "4", "shape": "C5-C7-N8-C9 -70°; C7-N8-C9-O10 -179°; N8-C9-N11-C12 172°; C9-N11-C12-C13 6°", "energy_above_the_lowest_kcal_per_mol": 1.87}
{"conformer": "5", "shape": "C5-C7-N8-C9 168°; C7-N8-C9-O10 -1°; N8-C9-N11-C12 -179°; C9-N11-C12-C13 -6°", "energy_above_the_lowest_kcal_per_mol": 2.80}

## C/N=C(/[SiH3])CNC(C)=O

{"conformer": "1", "shape": "N2-C3-C5-N6 -173°; C3-C5-N6-C7 87°; C5-N6-C7-C8 -178°", "energy_above_the_lowest_kcal_per_mol": 0.00}
{"conformer": "2", "shape": "N2-C3-C5-N6 71°; C3-C5-N6-C7 63°; C5-N6-C7-C8 -179°", "energy_above_the_lowest_kcal_per_mol": 1.15}
{"conformer": "3", "shape": "N2-C3-C5-N6 66°; C3-C5-N6-C7 -123°; C5-N6-C7-C8 178°", "energy_above_the_lowest_kcal_per_mol": 1.33}
{"conformer": "4", "shape": "N2-C3-C5-N6 -75°; C3-C5-N6-C7 -174°; C5-N6-C7-C8 179°", "energy_above_the_lowest_kcal_per_mol": 2.44}
{"conformer": "5", "shape": "N2-C3-C5-N6 169°; C3-C5-N6-C7 -84°; C5-N6-C7-C8 -1°", "energy_above_the_lowest_kcal_per_mol": 2.69}